Conformers (calculated, gas phase, atoms numbered as in the SMILES, hydrogens last, from a machine-learned potential, ±0.1 kcal/mol)

C/N=C(\CBr)CC(=O)O:

| conformer | shape | ΔE (kcal/mol) |
| --- | --- | --- |
| 1 | N2-C3-C4-Br5 -90°; N2-C3-C6-C7 5°; C3-C6-C7-O8 176°; C6-C7-O9-H17 1°; hydrogen bond O9-H···N2 1.71 Å | 0.00 |
| 2 | N2-C3-C4-Br5 -94°; N2-C3-C6-C7 -114°; C3-C6-C7-O8 -8°; C6-C7-O9-H17 180° | 0.25 |
| 3 | N2-C3-C4-Br5 -95°; N2-C3-C6-C7 -99°; C3-C6-C7-O8 149°; C6-C7-O9-H17 -179° | 1.95 |
| 4 | N2-C3-C4-Br5 -84°; N2-C3-C6-C7 134°; C3-C6-C7-O8 85°; C6-C7-O9-H17 177° | 2.33 |

O=C(O)C/C=C/C=N/F:

| conformer | shape | ΔE (kcal/mol) |
| --- | --- | --- |
| 1 | O1-C2-O3-H10 0°; O1-C2-C4-C5 -12°; C2-C4-C5-C6 -132°; C5-C6-C7-N8 179° | 0.00 |
| 2 | O1-C2-O3-H10 0°; O1-C2-C4-C5 125°; C2-C4-C5-C6 -118°; C5-C6-C7-N8 180° | 0.64 |
| 3 | O1-C2-O3-H10 1°; O1-C2-C4-C5 22°; C2-C4-C5-C6 3°; C5-C6-C7-N8 -179° | 1.70 |
| 4 | O1-C2-O3-H10 0°; O1-C2-C4-C5 7°; C2-C4-C5-C6 128°; C5-C6-C7-N8 -31° | 3.29 |

O=C(O)C/C=C\C=N/F:

| conformer | shape | ΔE (kcal/mol) |
| --- | --- | --- |
| 1 | O1-C2-O3-H10 0°; O1-C2-C4-C5 -11°; C2-C4-C5-C6 -145°; C5-C6-C7-N8 -176° | 0.00 |
| 2 | O1-C2-O3-H10 1°; O1-C2-C4-C5 -98°; C2-C4-C5-C6 81°; C5-C6-C7-N8 176° | 0.41 |
| 3 | O1-C2-O3-H10 1°; O1-C2-C4-C5 -92°; C2-C4-C5-C6 -96°; C5-C6-C7-N8 -177° | 0.57 |
| 4 | O1-C2-O3-H10 -1°; O1-C2-C4-C5 -11°; C2-C4-C5-C6 -146°; C5-C6-C7-N8 -50° | 1.90 |

Cc1ccc(CC([SiH3])=C=O)cc1:

| conformer | shape | ΔE (kcal/mol) |
| --- | --- | --- |
| 1 | C4-C5-C6-C7 -109°; C5-C6-C7-Si8 52° | 0.00 |
| 2 | C4-C5-C6-C7 93°; C5-C6-C7-Si8 179° | 0.11 |
| 3 | C4-C5-C6-C7 -80°; C5-C6-C7-Si8 110° | 1.19 |